Calculated positions (Å), relaxed molecules. Atoms in the order of the SMILES, hydrogens last

10
C3H4BrNS
S 1.099 -1.047 2.026
N 1.683 -0.210 0.669
C 0.835 0.201 -0.204
C -0.611 0.042 -0.187
C -1.352 0.536 -1.183
Br -3.215 0.376 -1.244
H 2.309 -1.212 2.565
H 1.265 0.731 -1.050
H -1.080 -0.480 0.637
H -0.933 1.063 -2.028

SMILES: S/N=C\C=C\Br

33
C11H20OSi
C 0.208 2.594 1.821
C 0.440 1.374 1.325
C -0.311 0.927 0.105
O -0.769 -0.401 0.327
C -1.404 -0.995 -0.716
C -1.667 -0.477 -1.919
C -2.368 -1.249 -2.963
C -1.980 -1.067 -4.407
C -3.295 -0.538 -3.914
Si 1.720 0.212 2.066
C 2.857 1.202 3.170
C 0.889 -1.121 3.074
C 2.685 -0.552 0.661
H -0.542 3.252 1.394
H 0.763 2.981 2.667
H 0.350 0.928 -0.770
H -1.163 1.582 -0.108
H -1.701 -2.002 -0.456
H -1.373 0.535 -2.171
H -2.662 -2.249 -2.673
H -1.986 -1.937 -5.046
H -1.198 -0.352 -4.618
H -3.396 0.530 -3.797
H -4.196 -1.049 -4.218
H 3.344 2.010 2.623
H 3.635 0.558 3.581
H 2.316 1.639 4.011
H 0.303 -0.686 3.885
H 1.629 -1.790 3.513
H 0.215 -1.708 2.451
H 3.216 0.207 0.084
H 2.020 -1.090 -0.018
H 3.423 -1.262 1.037

SMILES: C=C(CO/C=C/C1CC1)[Si](C)(C)C

32
C12H20
C 1.952 -0.011 -1.158
C 1.427 -0.490 0.197
C 1.766 0.546 1.268
C 2.146 -1.801 0.526
C -0.095 -0.760 0.126
C -0.649 -1.542 1.335
C -2.112 -1.106 1.487
C -2.124 0.232 0.808
C -1.036 0.439 0.058
C -0.843 1.597 -0.845
C -1.166 1.441 -2.310
C -2.024 2.312 -1.435
H 1.720 -0.739 -1.939
H 1.526 0.943 -1.455
H 3.037 0.102 -1.118
H 1.439 0.225 2.257
H 1.296 1.507 1.060
H 2.845 0.700 1.309
H 1.888 -2.169 1.517
H 3.227 -1.653 0.494
H 1.892 -2.575 -0.202
H -0.254 -1.353 -0.786
H -0.538 -2.618 1.223
H -0.101 -1.248 2.232
H -2.432 -1.062 2.530
H -2.791 -1.794 0.976
H -2.956 0.920 0.870
H 0.013 2.226 -0.635
H -0.516 1.914 -3.031
H -1.577 0.490 -2.615
H -1.951 3.382 -1.562
H -3.010 1.949 -1.187

SMILES: CC(C)(C)[C@H]1CCC=C1C1CC1

21
C10H9NS
N -3.562 0.297 1.211
C -2.712 1.054 1.005
C -1.611 1.978 0.727
C -0.312 1.241 0.483
C 0.863 1.676 1.082
C 2.058 1.008 0.829
C 2.074 -0.101 -0.003
C 0.896 -0.568 -0.596
C 0.945 -1.748 -1.469
C 0.054 -2.747 -1.559
S -1.420 -3.053 -0.672
C -0.289 0.130 -0.357
H -1.509 2.658 1.570
H -1.885 2.576 -0.143
H 0.850 2.533 1.742
H 2.974 1.350 1.290
H 3.003 -0.624 -0.190
H 1.832 -1.843 -2.085
H 0.250 -3.547 -2.262
H -1.299 -2.082 0.241
H -1.203 -0.187 -0.845

SMILES: N#CCc1cccc(/C=C\S)c1

21
C8H9ClO3
C -1.834 0.918 3.177
C -1.325 0.776 1.945
C -0.109 0.014 1.737
C 0.540 -0.241 0.578
C 1.764 -1.097 0.601
Cl 3.218 -0.146 0.139
C 0.081 0.292 -0.731
O -0.560 1.330 -0.810
C 0.451 -0.505 -1.963
C -0.237 -0.182 -3.287
O -0.174 -0.960 -4.198
O -0.861 0.988 -3.390
H -1.350 0.477 4.038
H -2.738 1.482 3.349
H -1.805 1.233 1.095
H 0.308 -0.432 2.634
H 1.947 -1.481 1.599
H 1.720 -1.928 -0.097
H 0.300 -1.569 -1.781
H 1.526 -0.379 -2.126
H -0.860 1.413 -2.509

SMILES: C=C/C=C(/CCl)C(=O)CC(=O)O

17
C5H9NOS
O 1.400 0.714 -2.917
C 0.134 1.199 -2.524
C 0.118 1.534 -1.043
N 0.461 0.337 -0.299
C -0.260 0.041 0.709
C -0.004 -1.144 1.507
C -0.765 -1.442 2.570
S -0.614 -2.814 3.630
H 1.649 0.061 -2.255
H -0.649 0.464 -2.738
H -0.065 2.092 -3.114
H -0.855 1.945 -0.749
H 0.889 2.283 -0.853
H -1.103 0.671 1.016
H 0.822 -1.772 1.201
H -1.584 -0.790 2.854
H 0.425 -3.380 3.005

SMILES: OCC/N=C/C=C/S